# Bond dissociation enthalpy by substituent, computed (gas phase, 298.15 K, ±0.02 eV)

substituent: molecule; product; bond dissociation enthalpy (eV)
fluoro: O=C(OCF)OCF; O=[C]OCF + [O]CF; 4.192
4-nitrophenyl: O=C(OCF)OCc1ccc([N+](=O)[O-])cc1; O=[C]OCF + [O]Cc1ccc([N+](=O)[O-])cc1; 4.436
methoxymethyl: COCCOC(=O)OCF; COCC[O] + O=[C]OCF; 4.440
amino: NCOC(=O)OCF; NC[O] + O=[C]OCF; 4.446
hydroxymethyl: O=C(OCF)OCCO; O=[C]OCF + [O]CCO; 4.450
H: COC(=O)OCF; C[O] + O=[C]OCF; 4.464